Calculated positions (Å) and forces (eV/Å, ±0.009), distorted molecules. Atoms in the order of the SMILES, hydrogens last

Nc1ccc([C@H]2C=C2F)cc1

Energy above the relaxed shape: 4.888 eV

atom,x (Å),y (Å),z (Å),Fx (eV/Å),Fy (eV/Å),Fz (eV/Å)
N1,-2.516,-0.467,-2.308,-3.586,-1.687,-3.106
C2,-1.640,-0.222,-1.360,3.473,-2.961,3.174
C3,-0.564,0.608,-1.561,0.387,-0.922,4.520
C4,0.384,0.658,-0.336,1.217,9.747,-12.668
C5,0.265,-0.034,0.668,5.238,-1.380,6.129
C6,1.430,0.043,1.685,-0.071,0.577,2.875
C7,2.970,0.351,1.413,-4.998,1.762,1.595
C8,2.266,1.314,1.910,-0.954,-8.883,-2.809
F9,2.044,2.410,2.311,-0.546,7.522,2.543
C10,-0.625,-1.006,0.662,0.308,-4.058,8.914
C11,-1.561,-1.235,-0.175,-2.081,3.573,-5.282
H12,-2.193,-0.410,-3.262,0.124,0.541,0.132
H13,-3.035,-1.357,-2.272,0.391,0.891,0.494
H14,-0.626,1.247,-2.403,0.734,0.762,-0.479
H15,1.228,1.580,-0.567,-2.092,-2.862,1.203
H16,1.146,-0.522,2.692,0.763,0.861,-2.089
H17,3.743,-0.122,1.061,4.178,-2.102,-1.776
H18,-0.522,-1.496,1.853,-0.854,0.282,-3.590
H19,-2.320,-1.913,-0.068,-1.629,-1.665,0.221

C=C(Cl)/C=C\C(C)=O

Energy above the relaxed shape: 1.121 eV

atom,x (Å),y (Å),z (Å),Fx (eV/Å),Fy (eV/Å),Fz (eV/Å)
C1,2.142,1.350,-0.223,-7.037,-2.459,-2.112
C2,0.833,1.855,-0.301,2.085,-1.460,-0.282
Cl3,0.576,3.504,0.138,-0.105,0.457,0.121
C4,-0.434,1.208,-0.804,5.276,-2.675,3.414
C5,-0.801,-0.058,-0.593,-0.900,-2.179,0.293
C6,-0.186,-1.278,0.195,2.544,3.490,-0.011
C7,-1.099,-2.179,0.926,-2.982,1.115,-2.091
O8,1.048,-1.282,0.335,-1.929,-0.884,-0.266
H9,2.244,0.315,-0.570,0.332,0.644,0.391
H10,2.871,1.950,0.033,3.632,2.706,1.360
H11,-1.028,1.828,-1.269,-3.148,2.978,-2.375
H12,-1.779,-0.265,-1.003,-0.234,-0.276,-0.036
H13,-0.624,-2.901,1.502,0.811,-1.067,0.951
H14,-1.776,-2.628,0.151,0.728,-0.197,0.493
H15,-1.881,-1.591,1.459,0.927,-0.191,0.152

C/N=C(\Cc1ccc(N)cc1)C1CC1

Energy above the relaxed shape: 6.783 eV

atom,x (Å),y (Å),z (Å),Fx (eV/Å),Fy (eV/Å),Fz (eV/Å)
C1,1.868,2.571,0.391,0.577,5.295,-5.396
N2,2.093,1.502,-0.357,0.242,-7.051,-1.794
C3,1.208,0.666,-0.865,1.294,3.534,-0.318
C4,-0.208,1.165,-1.072,1.487,-0.350,3.957
C5,-1.016,0.368,-0.031,-3.364,-0.565,-4.619
C6,-0.707,0.049,1.247,1.021,0.438,2.230
C7,-1.526,-0.655,2.186,0.034,1.376,-5.863
C8,-2.674,-1.114,1.623,-4.988,-2.172,2.579
N9,-3.834,-1.843,2.496,15.882,11.632,12.046
C10,-3.111,-0.830,0.355,1.429,0.646,-4.593
C11,-2.242,-0.153,-0.652,-0.923,-0.937,5.815
C12,1.533,-0.634,-1.474,7.470,3.679,2.416
C13,2.831,-1.369,-0.879,-1.771,1.310,-1.626
C14,2.882,-0.820,-2.283,0.373,4.945,3.901
H15,1.012,2.868,0.795,-4.326,0.196,1.837
H16,1.964,3.528,-0.483,-0.080,-1.750,2.165
H17,2.608,2.831,1.007,3.090,0.544,2.469
H18,-0.213,2.247,-0.765,-0.378,-0.960,-1.144
H19,-0.508,0.843,-2.032,-0.627,0.472,-1.059
H20,0.238,0.470,1.595,-0.129,-0.221,0.177
H21,-1.261,-0.747,3.133,1.145,-0.608,4.044
H22,-4.309,-2.288,2.006,-9.427,-10.303,-9.422
H23,-3.228,-2.169,3.468,-3.176,0.294,-4.090
H24,-4.036,-1.245,-0.090,0.397,0.252,0.880
H25,-2.701,0.053,-1.606,0.600,0.173,-0.237
H26,0.765,-1.097,-1.815,-4.578,-3.544,-1.848
H27,3.373,-0.764,-0.101,-0.813,-1.129,-0.839
H28,2.514,-2.379,-0.846,0.758,-1.022,0.809
H29,3.472,0.200,-2.305,-1.229,-2.182,-0.172
H30,2.774,-1.264,-3.184,0.014,-1.989,-2.304